Conformers, computed (gas phase, atoms numbered as in the SMILES, hydrogens last, ±0.4 kJ/mol)

CC(=O)C[C@@H]1N[C@H]1NC(C)=O

| conformer | shape | energy above the lowest (kJ/mol) |
| --- | --- | --- |
| 1 | C1-C2-C4-C5 102°; C2-C4-C5-N6 53°; N6-C7-N8-C9 163°; C7-N8-C9-C10 -179° | 0.00 |
| 2 | C1-C2-C4-C5 40°; C2-C4-C5-N6 153°; N6-C7-N8-C9 144°; C7-N8-C9-C10 -179° | 4.69 |
| 3 | C1-C2-C4-C5 -177°; C2-C4-C5-N6 155°; N6-C7-N8-C9 -94°; C7-N8-C9-C10 -169° | 8.59 |
| 4 | C1-C2-C4-C5 -164°; C2-C4-C5-N6 172°; N6-C7-N8-C9 -167°; C7-N8-C9-C10 178° | 9.92 |
| 5 | C1-C2-C4-C5 -180°; C2-C4-C5-N6 154°; N6-C7-N8-C9 -85°; C7-N8-C9-C10 10° | 10.56 |

CC(=O)C[C@@H]1N[C@@H]1OC(C)=O

| conformer | shape | energy above the lowest (kJ/mol) |
| --- | --- | --- |
| 1 | C1-C2-C4-C5 -171°; C2-C4-C5-N6 159°; N6-C7-O8-C9 89°; C7-O8-C9-C10 -177° | 0.00 |
| 2 | C1-C2-C4-C5 94°; C2-C4-C5-N6 -78°; N6-C7-O8-C9 89°; C7-O8-C9-C10 -176° | 0.74 |
| 3 | C1-C2-C4-C5 51°; C2-C4-C5-N6 141°; N6-C7-O8-C9 -160°; C7-O8-C9-C10 174° | 1.45 |
| 4 | C1-C2-C4-C5 169°; C2-C4-C5-N6 -87°; N6-C7-O8-C9 -156°; C7-O8-C9-C10 180° | 2.01 |

CC(=O)C[C@@H]1N[C@H]1OC(C)=O

| conformer | shape | energy above the lowest (kJ/mol) |
| --- | --- | --- |
| 1 | C1-C2-C4-C5 102°; C2-C4-C5-N6 55°; N6-C7-O8-C9 160°; C7-O8-C9-C10 177° | 0.00 |
| 2 | C1-C2-C4-C5 164°; C2-C4-C5-N6 -88°; N6-C7-O8-C9 159°; C7-O8-C9-C10 -180° | 1.92 |
| 3 | C1-C2-C4-C5 93°; C2-C4-C5-N6 -77°; N6-C7-O8-C9 166°; C7-O8-C9-C10 -180° | 3.72 |
| 4 | C1-C2-C4-C5 -163°; C2-C4-C5-N6 172°; N6-C7-O8-C9 173°; C7-O8-C9-C10 -178° | 5.80 |
| 5 | C1-C2-C4-C5 -63°; C2-C4-C5-N6 -66°; N6-C7-O8-C9 157°; C7-O8-C9-C10 180° | 6.74 |

CC(=O)C[C@@H]1N[C@H]1c1ccc(C#N)cc1

| conformer | shape | energy above the lowest (kJ/mol) |
| --- | --- | --- |
| 1 | C1-C2-C4-C5 115°; C2-C4-C5-N6 49°; N6-C7-C8-C9 14°; hydrogen bond N6-H···O3 2.17 Å | 0.00 |
| 2 | C1-C2-C4-C5 167°; C2-C4-C5-N6 153°; N6-C7-C8-C9 172° | 3.07 |
| 3 | C1-C2-C4-C5 175°; C2-C4-C5-N6 154°; N6-C7-C8-C9 -49° | 3.50 |
| 4 | C1-C2-C4-C5 -175°; C2-C4-C5-N6 154°; N6-C7-C8-C9 123° | 3.55 |